**Calculated bond strengths (isolated molecules, 298.15 K, ±0.5 kcal/mol)**

C=C(CC)c1nccs1:

bond: radicals formed; bond dissociation enthalpy (kcal/mol)
C-H: C=C(CC)c1nc[c]s1 + hydrogen atom ([H]); 118.4
C-C: C=[C]CC + [c]1nccs1; 115.2
C-H: C=C(CC)c1n[c]cs1 + hydrogen atom ([H]); 114.3
C-H: [CH]=C(CC)c1nccs1 + hydrogen atom ([H]); 111.9
C-H: [CH2]CC(=C)c1nccs1 + hydrogen atom ([H]); 101.9
C-C: C=[C]c1nccs1 + ethyl radical ([CH2]C); 95.0
C-H: C=C([CH]C)c1nccs1 + hydrogen atom ([H]); 86.8
C-C: [CH2]C(=C)c1nccs1 + methyl radical ([CH3]); 77.3

C=C(N)C1CCCCN1:

C-H: [CH]=C(N)C1CCCCN1 + hydrogen atom ([H]); 113.8
C-N: C=[C]C1CCCCN1 + amino radical ([NH2]); 102.6
C-H: C=C(N)C1[CH]CCCN1 + hydrogen atom ([H]); 99.8
C-H: C=C(N)C1CC[CH]CN1 + hydrogen atom ([H]); 99.6
C-H: C=C(N)C1C[CH]CCN1 + hydrogen atom ([H]); 98.0
N-H: C=C(N)C1CCCC[N]1 + hydrogen atom ([H]); 93.9
C-C: C=[C]N + [CH]1CCCCN1; 92.4
C-H: C=C(N)C1CCC[CH]N1 + hydrogen atom ([H]); 91.4
N-H: C=C([NH])C1CCCCN1 + hydrogen atom ([H]); 88.7
C-H: C=C(N)[C]1CCCCN1 + hydrogen atom ([H]); 86.5